Computed conformers (gas phase, atoms numbered as in the SMILES, hydrogens last, ±0.1 kcal/mol)

C=C(C)C[C@@H](CC#N)C(=O)O:

conformer: shape, ΔE (kcal/mol)
1: C1-C2-C4-C5 110°; C2-C4-C5-C6 -53°; C4-C5-C6-C7 -58°; C4-C5-C9-O10 -126°; C5-C9-O11-H22 178°, 0.00
2: C1-C2-C4-C5 114°; C2-C4-C5-C6 -177°; C4-C5-C6-C7 -61°; C4-C5-C9-O10 -78°; C5-C9-O11-H22 -176°, 0.40
3: C1-C2-C4-C5 -113°; C2-C4-C5-C6 58°; C4-C5-C6-C7 60°; C4-C5-C9-O10 11°; C5-C9-O11-H22 -180°, 0.82
4: C1-C2-C4-C5 114°; C2-C4-C5-C6 -177°; C4-C5-C6-C7 -174°; C4-C5-C9-O10 -75°; C5-C9-O11-H22 -177°, 0.87
5: C1-C2-C4-C5 114°; C2-C4-C5-C6 -52°; C4-C5-C6-C7 -58°; C4-C5-C9-O10 45°; C5-C9-O11-H22 -178°, 1.18

CN[C@@]1(C)NCC[C@@]1(C(=O)Nc1ncsn1)[C@@](O)(S)NO:

1: C1-N2-C3-C4 -79°; C7-C8-C9-O10 -55°; C8-C9-N11-C12 179°; C9-N11-C12-N13 -53°; C7-C8-C17-O18 49°; hydrogen bond N5-H···O10 2.30 Å; hydrogen bond O18-H···N2 1.74 Å; hydrogen bond O21-H···O18 2.09 Å, 0.00
2: C1-N2-C3-C4 -74°; C7-C8-C9-O10 -151°; C8-C9-N11-C12 177°; C9-N11-C12-N13 -159°; C7-C8-C17-O18 174°; hydrogen bond N2-H···O10 2.28 Å; hydrogen bond O18-H···N2 1.84 Å; hydrogen bond O21-H···N5 1.80 Å, 1.66
3: C1-N2-C3-C4 -63°; C7-C8-C9-O10 -10°; C8-C9-N11-C12 179°; C9-N11-C12-N13 -46°; C7-C8-C17-O18 -73°; hydrogen bond N20-H···N2 2.07 Å, 1.82
4: C1-N2-C3-C4 -58°; C7-C8-C9-O10 19°; C8-C9-N11-C12 -178°; C9-N11-C12-N13 -177°; C7-C8-C17-O18 175°; hydrogen bond N2-H···O18 2.16 Å; hydrogen bond N11-H···N2 2.08 Å, 1.96
5: C1-N2-C3-C4 -153°; C7-C8-C9-O10 -13°; C8-C9-N11-C12 177°; C9-N11-C12-N13 178°; C7-C8-C17-O18 179°; hydrogen bond N11-H···O18 1.86 Å; hydrogen bond O18-H···O21 1.78 Å; hydrogen bond O21-H···N2 1.70 Å, 4.72

CN[C@@]1(C)NCC[C@@]1(C(=O)Nc1ncsn1)[C@](O)(S)NO:

1: C1-N2-C3-C4 -68°; C7-C8-C9-O10 -28°; C8-C9-N11-C12 178°; C9-N11-C12-N13 34°; C7-C8-C17-O18 44°; hydrogen bond O18-H···O21 1.89 Å; hydrogen bond O21-H···N2 1.75 Å, 0.00
2: C1-N2-C3-C4 -80°; C7-C8-C9-O10 136°; C8-C9-N11-C12 -176°; C9-N11-C12-N13 161°; C7-C8-C17-O18 52°; hydrogen bond N2-H···O18 1.98 Å; hydrogen bond N11-H···N5 1.96 Å; hydrogen bond O18-H···O21 2.09 Å; hydrogen bond N20-H···O10 2.08 Å, 1.70
3: C1-N2-C3-C4 -79°; C7-C8-C9-O10 -7°; C8-C9-N11-C12 178°; C9-N11-C12-N13 -49°; C7-C8-C17-O18 171°; hydrogen bond N11-H···O18 1.88 Å; hydrogen bond O18-H···N2 1.81 Å, 3.25
4: C1-N2-C3-C4 -78°; C7-C8-C9-O10 -9°; C8-C9-N11-C12 180°; C9-N11-C12-N13 157°; C7-C8-C17-O18 167°; hydrogen bond N11-H···O18 1.91 Å; hydrogen bond O18-H···N2 1.74 Å, 3.57
5: C1-N2-C3-C4 -79°; C7-C8-C9-O10 120°; C8-C9-N11-C12 -179°; C9-N11-C12-N13 169°; C7-C8-C17-O18 -69°; hydrogen bond N11-H···N5 1.97 Å; hydrogen bond O18-H···O10 1.78 Å; hydrogen bond O21-H···O18 2.20 Å, 5.50

CCc1ccc(-c2ccc(N)cc2)o1:

1: C1-C2-C3-C4 117°; C5-C6-C7-C8 5°; C9-C10-N11-H24 28°, 0.00
2: C1-C2-C3-C4 0°; C5-C6-C7-C8 -8°; C9-C10-N11-H24 -27°, 0.01
3: C1-C2-C3-C4 -115°; C5-C6-C7-C8 -171°; C9-C10-N11-H24 26°, 0.03